## Computed isomers (isolated molecules, 298.15 K)

### C11H16O (±2 kJ/mol)

isomer: enthalpy above the lowest of these (kJ/mol)
CC(C)c1ccc(C2CCC2)o1: 97
COCc1ccc(C(C)C)cc1: 31
CCOc1cccc(C(C)C)c1: 3
Cc1cccc(OCC(C)C)c1: 0
CCCOc1cccc(CC)c1: 8

### C10H18N2O3S (±3 kJ/mol)

COC(=O)NC(=O)[C@@H]1[C@@H](SC)CCC[C@@H]1N: 0
CN[C@@H]1S[C@H]1/C=C(/C)N(C(C)=O)[C@@H](O)OC: 196
CC[C@@H]1C[C@H](SC[N+](=O)[O-])CCCN1C=O: 337
COCN[C@@]12SCC[C@@H]1[C@@H](N)[C@@]2(C)C(=O)O: 137

### C17H29NO (±1.2 kJ/mol)

CC(C)[C@@H](c1ccco1)[C@@H]1CCCCC[C@@H]1N(C)C: 24
CC(C)[C@@H](c1ccco1)[C@H]1CCCCC[C@H]1N(C)C: 11
CC(C)[C@@H](c1ccco1)[C@H]1CCCCC[C@@H]1N(C)C: 8
CC(C)[C@@H](c1ccco1)[C@@H]1CCCCC[C@H]1N(C)C: 0

### C8H14O (±0.8 kJ/mol)

CC(C)[C@@H]1C[C@H]1/C=C\O: 0
CC(C)[C@@H]1C[C@H]1/C=C/O: 8
CC(C)[C@@H]1C[C@@H]1/C=C\O: 3
CC(C)[C@@H]1C[C@@H]1/C=C/O: 10

### C11H10Cl2O2 (±1 kJ/mol)

O=C1OC[C@@H](c2ccc(Cl)cc2)[C@@H]1CCl: 1
O=C1OC[C@@H](c2ccc(Cl)cc2)[C@H]1CCl: 0

### C15H15NOS (±1.2 kJ/mol)

C=C[C@@H](OC/C=C\c1ccncc1)c1cccs1: 4
C=C[C@@H](OC/C=C/c1ccncc1)c1cccs1: 0

### C11H23ClN2O2SSi (±1.2 kJ/mol)

C[Si](C)(C)N1CCC[C@@H]2[C@H](S(C)(=O)=O)NC[C@]21Cl: 29
C[Si](C)(C)N1CCC[C@@H]2[C@@H](S(C)(=O)=O)NC[C@@]21Cl: 10
C[Si](C)(C)N1CCC[C@@H]2[C@@H](S(C)(=O)=O)NC[C@]21Cl: 0
C[Si](C)(C)N1CCC[C@@H]2[C@H](S(C)(=O)=O)NC[C@@]21Cl: 13

### C12H19N3O (±3 kJ/mol)

CN(C)CNC(=O)c1cccc(N(C)C)c1: 156
CN(C)C(NC(=O)c1ccccc1)N(C)C: 150
CCc1cc(C(C)(C)C)nc(NC(C)=O)n1: 0
CN(C)[C@@H](N)C(=O)NCCc1ccccc1: 104
CN(C)CC(=O)Nc1cccc(N(C)C)c1: 152